Conformers, computed (gas phase, atoms numbered as in the SMILES, hydrogens last, from a machine-learned potential, ±0.4 kJ/mol)

C=Cc1cc(OC(C)=O)on1:

conformer: shape, energy above the lowest (kJ/mol)
1: C1-C2-C3-C4 -1°; C4-C5-O6-C7 2°; C5-O6-C7-C8 179°, 0.00
2: C1-C2-C3-C4 -1°; C4-C5-O6-C7 -102°; C5-O6-C7-C8 -177°, 6.37
3: C1-C2-C3-C4 180°; C4-C5-O6-C7 1°; C5-O6-C7-C8 -180°, 7.10
4: C1-C2-C3-C4 -169°; C4-C5-O6-C7 103°; C5-O6-C7-C8 176°, 13.33
5: C1-C2-C3-C4 -1°; C4-C5-O6-C7 -115°; C5-O6-C7-C8 5°, 17.58

CC(=O)OCC#CCO:

1: C1-C2-O4-C5 177°; C2-O4-C5-C6 -76°; C7-C8-O9-H17 -44°, 0.00
2: C1-C2-O4-C5 177°; C2-O4-C5-C6 -79°; C7-C8-O9-H17 46°, 0.49
3: C1-C2-O4-C5 180°; C2-O4-C5-C6 -176°; C7-C8-O9-H17 52°, 1.04
4: C1-C2-O4-C5 177°; C2-O4-C5-C6 -81°; C7-C8-O9-H17 51°, 1.07
5: C1-C2-O4-C5 -180°; C2-O4-C5-C6 -180°; C7-C8-O9-H17 -53°, 2.98

CC(=O)OC/C(O)=C/C(C)(C)C:

1: C1-C2-O4-C5 -175°; C2-O4-C5-C6 -82°; O4-C5-C6-O7 72°; C5-C6-O7-H18 -5°; C6-C8-C9-C10 179°; hydrogen bond O7-H···O3 1.86 Å, 0.00
2: C1-C2-O4-C5 175°; C2-O4-C5-C6 82°; O4-C5-C6-O7 -73°; C5-C6-O7-H18 7°; C6-C8-C9-C10 123°; hydrogen bond O7-H···O3 1.86 Å, 5.33
3: C1-C2-O4-C5 178°; C2-O4-C5-C6 -178°; O4-C5-C6-O7 49°; C5-C6-O7-H18 -24°; C6-C8-C9-C10 178°, 13.48
4: C1-C2-O4-C5 180°; C2-O4-C5-C6 179°; O4-C5-C6-O7 -51°; C5-C6-O7-H18 25°; C6-C8-C9-C10 -5°, 17.85
5: C1-C2-O4-C5 178°; C2-O4-C5-C6 -86°; O4-C5-C6-O7 -69°; C5-C6-O7-H18 176°; C6-C8-C9-C10 -59°, 18.97

C=CCCCCCS:

1: C1-C2-C3-C4 -120°; C2-C3-C4-C5 65°; C3-C4-C5-C6 179°; C4-C5-C6-C7 -180°; C5-C6-C7-S8 178°, 0.00
2: C1-C2-C3-C4 -120°; C2-C3-C4-C5 60°; C3-C4-C5-C6 62°; C4-C5-C6-C7 175°; C5-C6-C7-S8 178°, 0.46
3: C1-C2-C3-C4 0°; C2-C3-C4-C5 -180°; C3-C4-C5-C6 180°; C4-C5-C6-C7 -180°; C5-C6-C7-S8 -178°, 1.04
4: C1-C2-C3-C4 -118°; C2-C3-C4-C5 61°; C3-C4-C5-C6 64°; C4-C5-C6-C7 173°; C5-C6-C7-S8 70°, 1.62
5: C1-C2-C3-C4 -118°; C2-C3-C4-C5 -179°; C3-C4-C5-C6 176°; C4-C5-C6-C7 64°; C5-C6-C7-S8 178°, 2.16

COC(=O)c1nc(C#N)co1:

1: C1-O2-C3-O4 0°; O2-C3-C5-N6 -1°, 0.00
2: C1-O2-C3-O4 0°; O2-C3-C5-N6 -180°, 3.49
3: C1-O2-C3-O4 -172°; O2-C3-C5-N6 19°, 30.00

Fc1ccc([C@H]2C[C@@H]2/C=C/C2CCC2)cc1:

1: C4-C5-C6-C7 -150°; C7-C8-C9-C10 147°; C9-C10-C11-C12 128°, 0.00
2: C4-C5-C6-C7 37°; C7-C8-C9-C10 145°; C9-C10-C11-C12 -11°, 1.82
3: C4-C5-C6-C7 53°; C7-C8-C9-C10 -95°; C9-C10-C11-C12 128°, 4.61
4: C4-C5-C6-C7 -113°; C7-C8-C9-C10 22°; C9-C10-C11-C12 -129°, 5.13